# Tautomers (calculated, gas phase, 298.15 K, ±2 kJ/mol)

tautomer A: tautomer B, ΔH (A to B) (kJ/mol), ΔG (A to B) (kJ/mol), B at equilibrium (%)
- OC1=NCC1C(F)(F)F: O=C1NCC1C(F)(F)F, -63.7, -65.1, >99
- OC1=C(C(F)(F)F)CN1: O=C1NCC1C(F)(F)F, -118.2, -118.2, >99
- O=C1NC=CC1CO: OCc1cc[nH]c1O, 29.4, 28.7, <1
- OCC1C=CN=C1O: OCc1cc[nH]c1O, -27.7, -28.5, >99
- CC#CC(COC(F)(F)F)=NO: CC#CC(COC(F)(F)F)N=O, 74.4, 71.9, <1
- C=CC(Br)CN=C(C)O: C=CC(Br)CNC(C)=O, -56.6, -58.1, >99
- C=CC(Br)CNC(=C)O: C=CC(Br)CNC(C)=O, -104.9, -108.4, >99
- CC(=O)OC1=CC=CC(=O)C1C(C)=O: CC(=O)Oc1cccc(O)c1C(C)=O, -98.6, -94.1, >99
- C=C(O)C1=C(OC(C)=O)CC=CC1=O: CC(=O)Oc1cccc(O)c1C(C)=O, -126.7, -124.0, >99
- C=C(O)C1=C(OC(C)=O)C=CCC1=O: CC(=O)Oc1cccc(O)c1C(C)=O, -134.3, -131.2, >99
- CN(C)CC(O)=Nc1cccc(C(=O)O)c1: CN(C)CC(=O)Nc1cccc(C(=O)O)c1, -54.3, -54.7, >99
- CN(C)C=C(O)Nc1cccc(C(=O)O)c1: CN(C)CC(=O)Nc1cccc(C(=O)O)c1, -96.8, -95.2, >99